Proton affinities, computed (isolated molecules, 298.15 K, ±0.6 kcal/mol)

CC(C)(C)c1cccc(C(=O)CF)c1

ion formed: atom; proton affinity (kcal/mol)
CC(C)(C)c1cccc(C(=[OH+])CF)c1: O; 207.8

CC(C)(C)c1cccc(C(=O)CS)c1

CC(C)(C)c1cccc(C(=[OH+])CS)c1: O; 212.1

CC(C)CC(=O)c1cccc(Br)c1

CC(C)CC(=[OH+])c1cccc(Br)c1: O; 205.4

CC(C)CC(=O)c1cccc(C#N)c1

CC(C)CC(=[OH+])c1cccc(C#N)c1: O; 200.1
CC(C)CC(=O)c1cccc(C#[NH+])c1: N; 193.6

CC(C)CC(=O)c1cccc(C(F)(F)F)c1

CC(C)CC(=[OH+])c1cccc(C(F)(F)F)c1: O; 202.8